# Computed vibrations (gas phase, harmonic)

## C=C[C@H]1CC[C@H]2[C@@H](CC[C@@H]2C)C1, C12H20

Harmonic vibrations (cm^-1): 57, 69, 73, 159, 184, 206, 245, 262, 310, 329, 372, 383, 432, 476, 505, 515, 561, 625, 686, 772, 803, 861, 869, 887, 910, 931, 947, 957, 990, 993, 1010, 1021, 1030, 1065, 1075, 1098, 1114, 1121, 1143, 1162, 1167, 1197, 1222, 1238, 1263, 1267, 1275, 1303, 1308, 1311, 1319, 1326, 1331, 1343, 1361, 1369, 1380, 1388, 1405, 1411, 1416, 1464, 1486, 1492, 1493, 1500, 1502, 1507, 1514, 1692, 2955, 2979, 3001, 3006, 3009, 3013, 3018, 3024, 3036, 3051, 3065, 3066, 3075, 3085, 3097, 3103, 3106, 3125, 3142, 3233
Zero-point energy: 185.3 kcal/mol
Entropy at 298.15 K (vibrations below 60 cm^-1 counted as 60): 447.2 J/(mol K)
Rotational constants (GHz): 2.073, 0.527, 0.444

## C=C[C@H]1CC[C@@H]2[C@H](CC[C@H]2C)C1, C12H20

Harmonic vibrations (cm^-1): 57, 81, 99, 150, 179, 226, 247, 278, 334, 350, 375, 415, 452, 471, 506, 537, 584, 616, 718, 775, 818, 824, 865, 890, 902, 929, 934, 957, 966, 989, 1002, 1026, 1035, 1058, 1077, 1093, 1114, 1123, 1125, 1146, 1175, 1181, 1213, 1226, 1252, 1265, 1280, 1306, 1311, 1314, 1323, 1333, 1344, 1352, 1362, 1378, 1386, 1391, 1409, 1413, 1417, 1455, 1488, 1493, 1494, 1502, 1505, 1507, 1514, 1690, 2952, 2992, 3001, 3009, 3016, 3024, 3028, 3029, 3034, 3050, 3059, 3071, 3077, 3084, 3097, 3103, 3104, 3125, 3153, 3237
Zero-point energy: 185.6 kcal/mol
Entropy at 298.15 K (vibrations below 60 cm^-1 counted as 60): 440.2 J/(mol K)
Rotational constants (GHz): 1.609, 0.647, 0.556

## O=S(=O)(CCOc1cnn(/C=N/c2ccccn2)n1)[C@H]1CCOC1, C14H17N5O4S

Harmonic vibrations (cm^-1): 19, 24, 39, 48, 53, 61, 68, 91, 103, 126, 144, 168, 190, 229, 244, 264, 285, 290, 294, 319, 355, 364, 397, 417, 454, 486, 503, 526, 540, 551, 605, 615, 639, 647, 651, 697, 712, 727, 757, 785, 803, 843, 849, 855, 874, 914, 915, 944, 957, 970, 979, 984, 993, 1002, 1012, 1016, 1033, 1044, 1064, 1067, 1082, 1097, 1110, 1118, 1134, 1162, 1168, 1190, 1220, 1227, 1249, 1250, 1274, 1279, 1288, 1291, 1304, 1328, 1329, 1330, 1360, 1367, 1370, 1378, 1405, 1410, 1411, 1436, 1453, 1480, 1482, 1496, 1503, 1506, 1512, 1527, 1604, 1615, 1638, 1689, 3008, 3024, 3057, 3079, 3085, 3114, 3117, 3125, 3125, 3135, 3142, 3170, 3176, 3190, 3203, 3216, 3288
Zero-point energy: 201.5 kcal/mol
Entropy at 298.15 K (vibrations below 60 cm^-1 counted as 60): 639.0 J/(mol K)
Rotational constants (GHz): 0.324, 0.174, 0.125

## C=C(/C=C/C(=O)O)CF, C6H7FO2

Harmonic vibrations (cm^-1): 56, 90, 108, 154, 191, 223, 313, 369, 455, 526, 566, 602, 670, 698, 770, 875, 881, 946, 964, 1003, 1015, 1053, 1099, 1161, 1271, 1285, 1310, 1329, 1391, 1443, 1452, 1511, 1661, 1692, 1800, 3046, 3093, 3163, 3172, 3207, 3265, 3776
Zero-point energy: 76.7 kcal/mol
Entropy at 298.15 K (vibrations below 60 cm^-1 counted as 60): 398.0 J/(mol K)
Rotational constants (GHz): 4.078, 0.682, 0.586

## FC(F)(F)Oc1cc2ccccc2nn1, C9H5F3N2O

Harmonic vibrations (cm^-1): 17, 70, 118, 124, 188, 245, 286, 324, 416, 420, 448, 473, 516, 533, 536, 581, 626, 650, 686, 707, 764, 787, 801, 805, 873, 878, 906, 954, 986, 1006, 1007, 1027, 1108, 1154, 1186, 1212, 1244, 1258, 1264, 1284, 1287, 1360, 1420, 1446, 1477, 1529, 1590, 1636, 1671, 3186, 3197, 3207, 3210, 3218
Zero-point energy: 82.8 kcal/mol
Entropy at 298.15 K (vibrations below 60 cm^-1 counted as 60): 438.2 J/(mol K)
Rotational constants (GHz): 2.035, 0.306, 0.279

## Cc1ncccc1CC(=O)C1([N+](=O)[O-])CCC1, C12H14N2O3

Harmonic vibrations (cm^-1): 21, 50, 59, 68, 92, 123, 130, 156, 173, 215, 237, 290, 308, 316, 380, 416, 423, 457, 480, 488, 543, 567, 609, 679, 692, 723, 747, 778, 783, 801, 825, 849, 883, 906, 934, 950, 968, 973, 994, 1000, 1058, 1070, 1078, 1090, 1093, 1137, 1161, 1176, 1204, 1224, 1236, 1261, 1266, 1280, 1283, 1286, 1300, 1326, 1330, 1397, 1414, 1466, 1468, 1476, 1485, 1487, 1498, 1501, 1508, 1594, 1620, 1638, 1764, 3039, 3071, 3086, 3093, 3096, 3099, 3127, 3148, 3157, 3161, 3168, 3175, 3178, 3214
Zero-point energy: 155.9 kcal/mol
Entropy at 298.15 K (vibrations below 60 cm^-1 counted as 60): 524.8 J/(mol K)
Rotational constants (GHz): 0.731, 0.423, 0.361